Computed bond strengths of NCc1cccc(C=CC(F)F)c1 (isolated molecules, 298.15 K, ±2 kJ/mol)

bond,radicals formed,bond dissociation enthalpy (kJ/mol)
C-N,[NH2] + [CH2]c1cccc(C=CC(F)F)c1,310
C-C,[CH2]N + FC(F)C=Cc1c[c]ccc1,400
C-C,NCc1c[c]ccc1 + [CH]=CC(F)F,493
C-C,[CH]=Cc1cccc(CN)c1 + F[CH]F,446
C-F,NCc1cccc(C=C[CH]F)c1 + [F],424
N-H,[NH]Cc1cccc(C=CC(F)F)c1 + [H],419
C-H,N[CH]c1cccc(C=CC(F)F)c1 + [H],339
C-H,NCc1[c]ccc(C=CC(F)F)c1 + [H],472
C-H,NCc1c[c]cc(C=CC(F)F)c1 + [H],472
C-H,NCc1cc[c]c(C=CC(F)F)c1 + [H],471
C-H,NCc1cccc([C]=CC(F)F)c1 + [H],438
C-H,NCc1cccc(C=[C]C(F)F)c1 + [H],470
C-H,NCc1cccc(C=C[C](F)F)c1 + [H],361
C-H,NCc1[c]c(C=CC(F)F)ccc1 + [H],471